## Calculated heats of reaction (gas phase, 298.15 K, machine-learned potential, ±3 kJ/mol)

reaction	reaction enthalpy (kJ/mol)
C=CC(N(C)C)S(C)=O + Cl ⇌ CC(Cl)C(N(C)C)S(C)=O	-64
C=CC(N)S(C)=O + ClCl ⇌ C=CC(N)S(=O)CCl + Cl	-100
C=CC(OC)S(C)=O + BrBr ⇌ COC(C(Br)CBr)S(C)=O	-110
C=CC([N+](=O)[O-])S(C)=O + C ⇌ C=C + CC([N+](=O)[O-])S(C)=O	13
C=CCC(C=C)S(C)=O + BrBr ⇌ C=CCC(C(Br)CBr)S(C)=O	-104
C=CC(C#CC)SC#N + Br ⇌ CC#CC(SC#N)C(C)Br	-79